Conformers of CS/C=C/C(=O)OCOc1ccccc1 (calculated, isolated molecules, atoms numbered as in the SMILES, hydrogens last, machine-learned potential, ±0.004 eV)

conformer	shape	ΔE (eV)
1	C1-S2-C3-C4 -177°; C3-C4-C5-O6 1°; C4-C5-O7-C8 177°; C5-O7-C8-O9 -83°; O7-C8-O9-C10 -75°	0.000
2	C1-S2-C3-C4 -178°; C3-C4-C5-O6 1°; C4-C5-O7-C8 175°; C5-O7-C8-O9 -82°; O7-C8-O9-C10 -73°	0.000
3	C1-S2-C3-C4 -178°; C3-C4-C5-O6 -175°; C4-C5-O7-C8 -172°; C5-O7-C8-O9 85°; O7-C8-O9-C10 72°	0.025
4	C1-S2-C3-C4 -179°; C3-C4-C5-O6 0°; C4-C5-O7-C8 -180°; C5-O7-C8-O9 -179°; O7-C8-O9-C10 -76°	0.035
5	C1-S2-C3-C4 -174°; C3-C4-C5-O6 2°; C4-C5-O7-C8 180°; C5-O7-C8-O9 -172°; O7-C8-O9-C10 77°	0.039